Computed bond dissociation enthalpies (gas phase, 298.15 K, ±2 kJ/mol)

C#Cc1ccc2nc(CC)[nH]c2c1:

{"bond": "C-C", "radicals_formed": "[C]#C + CCc1nc2cc[c]cc2[nH]1", "bond_dissociation_enthalpy_kj_per_mol": 586}
{"bond": "C-H", "radicals_formed": "[C]#Cc1ccc2nc(CC)[nH]c2c1 + [H]", "bond_dissociation_enthalpy_kj_per_mol": 537}
{"bond": "C-H", "radicals_formed": "C#Cc1c[c]c2nc(CC)[nH]c2c1 + [H]", "bond_dissociation_enthalpy_kj_per_mol": 480}
{"bond": "C-H", "radicals_formed": "C#Cc1[c]c2[nH]c(CC)nc2cc1 + [H]", "bond_dissociation_enthalpy_kj_per_mol": 479}
{"bond": "C-H", "radicals_formed": "C#Cc1[c]cc2nc(CC)[nH]c2c1 + [H]", "bond_dissociation_enthalpy_kj_per_mol": 478}
{"bond": "C-C", "radicals_formed": "C#Cc1ccc2n[c][nH]c2c1 + [CH2]C", "bond_dissociation_enthalpy_kj_per_mol": 455}
{"bond": "C-H", "radicals_formed": "C#Cc1ccc2nc(C[CH2])[nH]c2c1 + [H]", "bond_dissociation_enthalpy_kj_per_mol": 424}
{"bond": "N-H", "radicals_formed": "C#Cc1ccc2c(c1)[N]C(CC)=N2 + [H]", "bond_dissociation_enthalpy_kj_per_mol": 415}
{"bond": "C-H", "radicals_formed": "C#Cc1ccc2nc([CH]C)[nH]c2c1 + [H]", "bond_dissociation_enthalpy_kj_per_mol": 362}
{"bond": "C-C", "radicals_formed": "C#Cc1ccc2nc([CH2])[nH]c2c1 + [CH3]", "bond_dissociation_enthalpy_kj_per_mol": 326}

C=Cc1c[nH]c([N+](=O)[O-])n1:

{"bond": "C-C", "radicals_formed": "[CH]=C + O=[N+]([O-])c1n[c]c[nH]1", "bond_dissociation_enthalpy_kj_per_mol": 517}
{"bond": "C-H", "radicals_formed": "C=Cc1[c][nH]c([N+](=O)[O-])n1 + [H]", "bond_dissociation_enthalpy_kj_per_mol": 505}
{"bond": "C-H", "radicals_formed": "[CH]=Cc1c[nH]c([N+](=O)[O-])n1 + [H]", "bond_dissociation_enthalpy_kj_per_mol": 470}
{"bond": "C-H", "radicals_formed": "C=[C]c1c[nH]c([N+](=O)[O-])n1 + [H]", "bond_dissociation_enthalpy_kj_per_mol": 452}
{"bond": "N-H", "radicals_formed": "C=CC1=C[N]C([N+](=O)[O-])=N1 + [H]", "bond_dissociation_enthalpy_kj_per_mol": 397}
{"bond": "C-N", "radicals_formed": "C=Cc1c[nH][c]n1 + O=[N+][O-]", "bond_dissociation_enthalpy_kj_per_mol": 307}